Computed acidities of CC(=O)CC=C(C(C)C)C1CC1 (isolated molecules, 298.15 K, from a machine-learned potential, ±0.5 kcal/mol)

ion formed                   atom  deprotonation enthalpy (kcal/mol)
CC(=O)[CH-]C=C(C(C)C)C1CC1   C     351.9
[CH2-]C(=O)CC=C(C(C)C)C1CC1  C     363.8